Electron affinities of radicals, computed (isolated molecules, 298.15 K, machine-learned potential, ±0.02 eV)

{"radical": "[NH]C=CC=CCC(=O)O", "anion": "[NH-]C=CC=CCC(=O)O", "electron_affinity_ev": 1.610}
{"radical": "NC=CC=C[CH]C(=O)O", "anion": "NC=CC=C[CH-]C(=O)O", "electron_affinity_ev": 1.645}
{"radical": "[C]#CC=CC=CC#C", "anion": "[C-]#CC=CC=CC#C", "electron_affinity_ev": 3.285}
{"radical": "NC=CC=CCC([O])=O", "anion": "NC=CC=CCC(=O)[O-]", "electron_affinity_ev": 3.692}